Bond dissociation enthalpies (computed, gas phase, 298.15 K, some bonds left out, from a machine-learned potential, ±0.02 eV)

CP(C)n1cnnc1:

bond	radicals formed	bond dissociation enthalpy (eV)
C-P	[CH3] + C[P]n1cnnc1	3.212
N-P	C[P]C + C1=NN=C[N]1	3.532
C-H	[CH2]P(C)n1cnnc1 + [H]	4.268
C-H	CP(C)n1[c]nnc1 + [H]	5.095

CP(C)n1nccn1:

bond	radicals formed	bond dissociation enthalpy (eV)
C-P	[CH3] + C[P]n1nccn1	3.178
C-H	[CH2]P(C)n1nccn1 + [H]	4.338
C-H	CP(C)n1n[c]cn1 + [H]	5.141

CP(C)n1ncnc1N:

bond	radicals formed	bond dissociation enthalpy (eV)
C-P	[CH3] + C[P]n1ncnc1N	3.239
N-P	C[P]C + NC1=NC=N[N]1	3.205
C-N	CP(C)n1[c]ncn1 + [NH2]	4.957
C-H	[CH2]P(C)n1ncnc1N + [H]	4.340
C-H	CP(C)n1n[c]nc1N + [H]	5.077
N-H	CP(C)n1ncnc1[NH] + [H]	4.050

CP(C)n1ncnn1:

bond	radicals formed	bond dissociation enthalpy (eV)
C-P	[CH3] + C[P]n1ncnn1	3.214
N-P	C[P]C + C1=N[N]N=N1	4.017
C-H	[CH2]P(C)n1ncnn1 + [H]	4.348
C-H	CP(C)n1n[c]nn1 + [H]	5.224

CP(CF)C1CCCN1:

bond	radicals formed	bond dissociation enthalpy (eV)
C-P	[CH3] + FC[P]C1CCCN1	3.337
C-P	C[P]C1CCCN1 + [CH2]F	3.193
C-F	[CH2]P(C)C1CCCN1 + [F]	4.556
C-P	C[P]CF + [CH]1CCCN1	2.847
C-H	[CH2]P(CF)C1CCCN1 + [H]	4.282
C-H	CP([CH]F)C1CCCN1 + [H]	4.201
C-H	CP(CF)[C]1CCCN1 + [H]	3.630
C-H	CP(CF)C1[CH]CCN1 + [H]	4.200
C-H	CP(CF)C1C[CH]CN1 + [H]	4.225
C-H	CP(CF)C1CC[CH]N1 + [H]	3.976
N-H	CP(CF)C1CCC[N]1 + [H]	3.928

CP(CN)c1ccoc1:

bond	radicals formed	bond dissociation enthalpy (eV)
C-P	[CH3] + NC[P]c1ccoc1	3.114
C-P	C[P]c1ccoc1 + [CH2]N	2.688
C-N	[CH2]P(C)c1ccoc1 + [NH2]	3.474
C-P	C[P]CN + [c]1ccoc1	4.125
C-H	[CH2]P(CN)c1ccoc1 + [H]	4.281
C-H	CP([CH]N)c1ccoc1 + [H]	3.802
N-H	CP(C[NH])c1ccoc1 + [H]	4.214
C-H	CP(CN)c1[c]coc1 + [H]	5.185
C-H	CP(CN)c1c[c]oc1 + [H]	5.170
C-H	CP(CN)c1[c]occ1 + [H]	5.209